## Computed electron affinities of radicals (gas phase, 298.15 K, machine-learned potential, ±2 kJ/mol)

radical: anion; electron affinity (kJ/mol)
[NH]CC1CCCNC1: [NH-]CC1CCCNC1; 78
[NH]CC1CCCOCC1: [NH-]CC1CCCOCC1; 83
NCC1CCC[N]C1: NCC1CCC[N-]C1; 86
[NH]CC1CNCNC1: [NH-]CC1CNCNC1; 89
[NH]CC1CCNC1F: [NH-]CC1CCNC1F; 92
[NH]CC1CCNC(Cl)CC1: [NH-]CC1CCNC(Cl)CC1; 94
[NH]CC1COCNC1F: [NH-]CC1COCNC1F; 110
NCC1C[N]CNC1: NCC1C[N-]CNC1; 114
[NH]CC1CN1C(F)(F)F: [NH-]CC1CN1C(F)(F)F; 119
NCC1CN[C](C(=O)Nc2cnnc(CSc3ccncc3)c2)C1: NCC1CN[C-](C(=O)Nc2cnnc(CSc3ccncc3)c2)C1; 183
NCC1CCc2cccc(CC[O])c21: NCC1CCc2cccc(CC[O-])c21; 202
[NH]C(=O)C1(CCO)CCC([N+](=O)[O-])NC1CN: [NH-]C(=O)C1(CCO)CCC([N+](=O)[O-])NC1CN; 339
NCC1CNC(C(=O)[N]c2cnnc(CSc3ccncc3)c2)C1: NCC1CNC(C(=O)[N-]c2cnnc(CSc3ccncc3)c2)C1; 361